Isomers, calculated (gas phase, 298.15 K)

**C11H13N3O (±0.03 eV)**

isomer: relative enthalpy (eV)
- CN(C)c1cccc(C(=O)NCC#N)c1: 0.142
- CN(C)CNC(=O)c1cccc(C#N)c1: 0.000

**C12H24N2O2SSi (±0.012 eV)**

- C[Si](C)(C)[C@@H](O)N1CC[C@@H]2SC[C@H](/C=N\O)[C@@H]2C1: 0.082
- C[Si](C)(C)[C@@H](O)N1CC[C@@H]2SC[C@@H](/C=N/O)[C@@H]2C1: 0.000
- C[Si](C)(C)[C@@H](O)N1CC[C@@H]2SC[C@H](/C=N/O)[C@H]2C1: 0.031
- C[Si](C)(C)[C@@H](O)N1CC[C@H]2SC[C@@H](/C=N\O)[C@@H]2C1: 0.062